Distorted molecules, calculated forces (kcal/mol/Å, ±0.2) and positions (Å). Atoms in the order of the SMILES, hydrogens last

COc1ccc(/C=C(/C2CC2)[N+](=O)[O-])cc1

Energy above the relaxed shape: 35.3 kcal/mol

atom Fx Fy Fz x y z
C1 92.0 39.1 -2.6 3.159 -4.122 0.446
O2 6.6 -16.1 13.4 3.002 -3.281 -0.699
C3 21.0 -31.1 14.6 2.005 -2.381 -0.576
C4 4.7 60.1 -125.6 1.787 -1.586 -1.617
C5 48.2 -58.2 34.5 0.791 -0.581 -1.708
C6 -55.5 53.7 9.3 0.060 -0.393 -0.561
C7 48.9 -61.4 42.1 -0.968 0.729 -0.606
C8 -17.1 68.2 41.8 -1.486 1.371 0.405
C9 9.5 -5.9 -48.3 -2.482 2.501 0.401
C10 -39.6 38.8 18.8 -2.654 3.269 -0.890
C11 65.4 -45.4 -47.3 -2.080 3.959 0.388
N12 112.3 2.7 -54.1 -1.018 1.276 1.800
O13 -75.0 -31.0 69.7 -1.762 0.834 2.577
O14 -30.6 4.7 -14.7 0.176 1.559 2.061
C15 43.7 -47.1 -27.1 0.227 -1.181 0.564
C16 -69.8 59.2 57.5 1.214 -2.245 0.498
H17 -43.1 -26.7 15.5 2.305 -4.661 0.638
H18 -16.4 -1.5 -5.9 4.026 -4.765 0.222
H19 -26.4 -10.0 -16.4 3.579 -3.533 1.321
H20 -19.8 1.8 29.0 2.453 -1.722 -2.527
H21 -5.2 15.6 -19.5 0.695 -0.015 -2.586
H22 -22.6 12.6 -60.7 -1.399 0.940 -1.500
H23 -21.8 -5.7 20.3 -3.398 2.268 0.855
H24 33.3 -18.5 25.4 -3.667 3.621 -1.296
H25 19.4 -5.1 -11.5 -1.983 3.114 -1.688
H26 -44.0 -4.0 4.9 -0.951 4.147 0.342
H27 -22.9 27.3 19.8 -2.659 4.622 0.928
H28 -3.6 4.5 5.3 -0.380 -1.117 1.443
H29 8.4 -20.9 11.9 1.301 -2.746 1.423

N#CC[C@H]1CC[C@H]1[N+](=O)[O-]

Energy above the relaxed shape: 52.8 kcal/mol

atom Fx Fy Fz x y z
N1 0.3 -0.9 -0.7 -2.712 2.160 1.332
C2 0.3 0.8 0.2 -2.183 1.315 0.746
C3 -1.6 0.7 -0.1 -1.465 0.269 0.018
C4 -28.1 43.1 -30.3 -0.044 0.724 -0.305
C5 -56.8 54.6 15.6 0.859 0.839 0.948
C6 252.0 -71.7 57.4 1.063 -0.535 0.639
C7 -55.9 2.0 -60.9 0.869 -0.437 -0.752
N8 -5.9 3.6 -6.0 0.177 -1.590 -1.395
O9 0.8 -1.7 -2.7 -0.380 -1.352 -2.457
O10 1.1 0.9 1.0 0.184 -2.670 -0.827
H11 -0.4 0.2 -0.3 -1.455 -0.631 0.637
H12 0.5 0.1 -0.2 -2.010 0.034 -0.895
H13 -3.0 2.6 -1.9 -0.074 1.581 -0.973
H14 6.7 -11.8 -1.4 1.633 1.591 0.815
H15 -2.8 7.6 -1.1 0.349 1.014 1.892
H16 -76.8 7.8 -3.7 2.441 -0.789 0.801
H17 -36.8 -35.4 24.6 0.812 -1.350 1.210
H18 6.4 -2.7 10.5 1.619 -0.115 -1.469

COc1ccc([C@H]2C=C([S@](C)=O)C2)cc1

Energy above the relaxed shape: 54.0 kcal/mol

atom Fx Fy Fz x y z
C1 -39.9 124.9 6.9 -0.027 5.095 -1.018
O2 12.5 -229.2 25.6 0.838 4.244 -1.432
C3 40.1 24.4 -28.4 0.149 2.750 -0.787
C4 10.0 19.6 -9.0 -1.017 2.679 -0.034
C5 1.2 -1.2 -0.5 -1.463 1.436 0.421
C6 3.5 0.9 -1.9 -0.773 0.266 0.140
C7 -0.8 -0.5 -0.2 -1.250 -1.059 0.656
C8 0.2 -0.1 -0.7 -1.112 -2.265 -0.259
C9 0.1 0.3 0.0 -0.296 -2.914 0.582
S10 0.4 -0.4 -0.1 0.368 -4.541 0.476
C11 0.0 0.4 0.7 2.094 -4.028 0.509
O12 -0.2 0.3 0.3 0.083 -5.032 -0.890
C13 0.1 0.3 -0.6 -0.286 -1.827 1.638
C14 -3.2 -3.5 2.5 0.397 0.360 -0.625
C15 4.3 21.1 -5.8 0.856 1.581 -1.082
H16 -24.6 49.6 8.1 0.540 5.889 -1.493
H17 0.9 -3.8 5.5 -0.093 5.286 0.055
H18 -4.2 -5.1 -2.5 -1.032 5.061 -1.442
H19 -1.1 1.5 0.5 -1.583 3.565 0.204
H20 -0.1 1.1 -0.1 -2.373 1.389 1.005
H21 -0.2 0.3 0.2 -2.252 -0.956 1.073
H22 0.1 0.3 0.5 -1.524 -2.514 -1.226
H23 -0.1 0.1 -0.1 2.696 -4.931 0.461
H24 0.1 -0.1 -0.2 2.277 -3.396 -0.357
H25 -0.1 -0.4 -0.4 2.291 -3.492 1.437
H26 0.0 0.2 0.0 -0.721 -2.091 2.601
H27 0.2 0.0 0.2 0.670 -1.327 1.785
H28 0.3 0.1 -0.3 0.946 -0.540 -0.870
H29 0.6 -1.2 -0.1 1.755 1.656 -1.676

O=C(C[C@H]1CO1)SCBr

Energy above the relaxed shape: 6.8 kcal/mol

atom Fx Fy Fz x y z
O1 -3.8 40.7 -25.8 -0.289 1.568 -0.172
C2 -3.8 -37.8 27.9 -0.106 0.575 0.433
C3 50.3 3.5 -33.6 0.775 -0.548 0.004
C4 41.8 86.9 36.8 0.757 -0.759 -1.537
C5 6.1 -24.1 -9.8 1.016 -2.030 -2.132
O6 -45.7 -24.9 -19.0 -0.285 -1.446 -2.045
S7 -0.6 7.2 1.3 -0.902 0.236 2.009
C8 -18.3 -7.0 9.3 -1.681 1.836 2.211
Br9 2.2 0.9 0.7 -0.551 3.178 3.027
H10 -35.9 -8.4 -9.6 1.851 -0.287 0.327
H11 -6.0 -12.7 14.9 0.510 -1.484 0.441
H12 -5.4 -22.3 13.5 1.035 0.173 -2.104
H13 -0.2 -0.1 2.4 1.423 -2.090 -3.135
H14 3.3 -3.2 0.5 1.135 -2.893 -1.498
H15 -0.2 -0.2 3.9 -1.951 2.207 1.224
H16 16.2 1.5 -13.4 -2.566 1.720 2.874

COC/C=C/C=C/C=C/C1CC1

Energy above the relaxed shape: 260.7 kcal/mol

atom Fx Fy Fz x y z
C1 187.2 -120.5 -41.5 -2.801 0.184 -4.303
O2 -81.2 257.1 103.1 -3.023 1.385 -4.185
C3 65.4 -278.8 -89.0 -3.175 1.811 -2.584
C4 196.1 22.5 93.8 -2.007 1.743 -1.869
C5 -217.4 -30.8 -128.1 -1.621 0.906 -0.786
C6 37.5 -62.1 92.5 -0.482 0.716 -0.153
C7 119.2 76.7 14.1 -0.305 -0.206 0.844
C8 -202.2 194.9 -304.5 1.242 -0.140 1.880
C9 137.0 -188.5 210.4 1.268 -1.006 2.644
C10 -61.6 -61.4 87.9 2.630 -1.042 3.315
C11 -107.6 145.5 -187.9 3.592 -2.111 2.998
C12 -35.9 -118.0 132.7 3.888 -0.464 2.787
H13 -57.7 -27.5 -15.4 -1.610 0.071 -3.873
H14 -7.7 -29.6 -4.5 -2.623 0.113 -5.378
H15 -43.7 -52.7 25.9 -3.436 -0.483 -3.873
H16 -176.9 228.5 3.7 -3.833 2.400 -2.496
H17 54.7 20.8 -10.2 -3.986 0.945 -2.236
H18 -79.9 -32.2 -7.9 -0.949 2.464 -2.032
H19 41.1 31.2 4.9 -2.505 0.130 -0.624
H20 72.0 51.3 -6.1 0.175 1.437 -0.391
H21 -46.5 -42.0 12.9 -0.923 -0.974 1.098
H22 62.3 59.2 -18.2 1.730 0.522 1.316
H23 -45.8 -47.2 19.1 0.598 -1.754 2.758
H24 26.9 43.9 -11.7 2.333 -1.283 4.388
H25 10.6 -14.3 -17.7 3.294 -2.591 2.100
H26 116.4 -99.4 146.3 4.115 -2.560 3.603
H27 27.1 27.8 2.6 4.517 -0.269 3.604
H28 10.8 45.6 -107.3 3.896 -0.141 1.871

CC[C@H](C)c1ccc(C(F)(F)F)cc1

Energy above the relaxed shape: 12.7 kcal/mol

atom Fx Fy Fz x y z
C1 -15.0 -44.6 -14.2 0.188 -2.899 0.247
C2 9.5 -17.3 -4.1 0.634 -2.268 -1.065
C3 -15.2 -21.7 -8.7 -0.226 -1.070 -1.441
C4 -2.7 36.8 -28.9 0.219 -0.536 -2.771
C5 35.6 15.1 9.9 -0.232 -0.007 -0.411
C6 -37.5 -29.1 -20.0 -1.384 0.398 0.231
C7 -57.8 -8.5 6.4 -1.378 1.380 1.193
C8 1.6 35.0 42.6 -0.229 2.003 1.537
C9 29.9 -13.9 -34.8 -0.257 3.121 2.586
F10 -6.0 3.9 4.2 -0.388 4.307 1.971
F11 -13.9 1.7 13.5 -1.232 2.977 3.445
F12 -6.8 -1.7 2.1 0.907 3.184 3.258
C13 80.8 -14.9 -35.6 0.932 1.639 0.947
C14 -81.2 28.9 45.6 0.981 0.631 -0.051
H15 -3.9 14.7 -2.0 0.782 -3.807 0.485
H16 11.1 6.3 -0.5 -0.855 -3.275 0.153
H17 6.1 15.6 10.1 0.187 -2.255 1.097
H18 2.5 26.3 28.0 0.597 -3.046 -1.912
H19 -4.0 -4.5 -6.0 1.676 -1.930 -0.947
H20 1.8 5.3 -3.4 -1.250 -1.468 -1.513
H21 -6.7 1.2 3.0 1.266 -0.198 -2.726
H22 -6.7 -1.0 0.8 0.217 -1.296 -3.552
H23 18.3 -29.6 10.7 -0.402 0.362 -3.119
H24 27.5 17.5 12.5 -2.348 -0.118 -0.067
H25 14.0 1.2 -5.4 -2.332 1.616 1.687
H26 -32.8 -7.8 -0.6 1.929 2.105 1.191
H27 51.5 -15.1 -25.2 1.870 0.398 -0.489

NC[C@H]1CCC[C@@H]1C(=O)OO

Energy above the relaxed shape: 144.3 kcal/mol

atom Fx Fy Fz x y z
N1 -72.5 -45.6 -61.7 0.667 -2.318 0.806
C2 260.0 -83.0 32.4 -0.114 -1.257 1.577
C3 -13.0 168.2 -146.1 -0.534 -0.313 0.736
C4 -200.4 -59.7 -15.1 -0.957 1.000 1.321
C5 106.1 35.6 48.4 -1.244 1.982 0.206
C6 -45.7 -115.8 -14.5 0.123 1.986 -0.515
C7 -62.1 52.1 -63.8 0.638 0.279 -0.148
C8 -110.5 -109.6 -55.7 0.769 -0.301 -1.495
O9 118.9 93.4 81.7 -0.256 -0.959 -2.179
O10 -54.4 17.0 26.3 2.017 -0.392 -1.987
O11 195.8 10.5 -37.3 1.918 -1.026 -3.195
H12 66.5 47.4 56.6 -0.093 -2.941 0.149
H13 -22.9 12.6 1.5 1.272 -2.972 1.322
H14 -70.4 1.8 -34.6 0.892 -0.948 2.297
H15 -119.4 -67.1 106.3 -0.762 -1.630 2.151
H16 17.6 -22.7 5.0 -1.373 -0.500 0.035
H17 63.5 45.8 79.8 -0.420 1.164 2.130
H18 75.7 26.0 -23.7 -2.178 0.679 1.849
H19 -63.5 -31.4 -45.6 -1.989 1.735 -0.417
H20 -8.5 1.9 8.9 -1.397 3.002 0.535
H21 2.1 17.0 0.4 0.081 1.974 -1.599
H22 47.1 37.3 18.6 0.755 2.637 -0.053
H23 43.4 -5.6 36.2 1.591 0.431 0.212
H24 -153.6 -26.0 -4.1 1.092 -1.239 -3.392